**Bond dissociation enthalpies (calculated, isolated molecules, 298.15 K, ±3 kJ/mol)**

**O=C(CCO)Nc1cccc(C(=O)O)c1**

bond	radicals formed	bond dissociation enthalpy (kJ/mol)
C-C	O=[C]Nc1cccc(C(=O)O)c1 + [CH2]CO	376.8
C-C	[CH2]C(=O)Nc1cccc(C(=O)O)c1 + [CH2]O	354.9
C-O	[CH2]CC(=O)Nc1cccc(C(=O)O)c1 + [OH]	401.0
C-N	O=[C]CCO + [NH]c1cccc(C(=O)O)c1	357.2
C-N	[NH]C(=O)CCO + O=C(O)c1c[c]ccc1	464.7
C-C	O=C(CCO)Nc1c[c]ccc1 + O=[C]O	446.0
C-O	O=[C]c1cccc(NC(=O)CCO)c1 + [OH]	458.0
C-H	O=C([CH]CO)Nc1cccc(C(=O)O)c1 + [H]	398.4
C-H	O=C(C[CH]O)Nc1cccc(C(=O)O)c1 + [H]	392.6
O-H	[O]CCC(=O)Nc1cccc(C(=O)O)c1 + [H]	444.7
N-H	O=C(CCO)[N]c1cccc(C(=O)O)c1 + [H]	408.1
C-H	O=C(CCO)Nc1[c]ccc(C(=O)O)c1 + [H]	474.7
C-H	O=C(CCO)Nc1c[c]cc(C(=O)O)c1 + [H]	472.1
C-H	O=C(CCO)Nc1cc[c]c(C(=O)O)c1 + [H]	478.0
O-H	[O]C(=O)c1cccc(NC(=O)CCO)c1 + [H]	457.7
C-H	O=C(CCO)Nc1[c]c(C(=O)O)ccc1 + [H]	477.4

**O=C(CCO)Nc1cccc(C(F)(F)F)c1**

bond	radicals formed	bond dissociation enthalpy (kJ/mol)
C-C	O=[C]Nc1cccc(C(F)(F)F)c1 + [CH2]CO	379.0
C-C	[CH2]C(=O)Nc1cccc(C(F)(F)F)c1 + [CH2]O	356.7
C-O	[CH2]CC(=O)Nc1cccc(C(F)(F)F)c1 + [OH]	402.5
C-N	O=[C]CCO + [NH]c1cccc(C(F)(F)F)c1	358.3
C-N	[NH]C(=O)CCO + FC(F)(F)c1c[c]ccc1	465.8
C-C	O=C(CCO)Nc1c[c]ccc1 + F[C](F)F	461.5
C-F	O=C(CCO)Nc1cccc([C](F)F)c1 + [F]	500.2
C-H	O=C([CH]CO)Nc1cccc(C(F)(F)F)c1 + [H]	400.7
C-H	O=C(C[CH]O)Nc1cccc(C(F)(F)F)c1 + [H]	394.9
O-H	[O]CCC(=O)Nc1cccc(C(F)(F)F)c1 + [H]	445.6
N-H	O=C(CCO)[N]c1cccc(C(F)(F)F)c1 + [H]	420.3
C-H	O=C(CCO)Nc1[c]ccc(C(F)(F)F)c1 + [H]	475.5
C-H	O=C(CCO)Nc1c[c]cc(C(F)(F)F)c1 + [H]	473.9
C-H	O=C(CCO)Nc1cc[c]c(C(F)(F)F)c1 + [H]	480.9
C-H	O=C(CCO)Nc1[c]c(C(F)(F)F)ccc1 + [H]	479.2

**O=C(CCO)Nc1cccc(C2CC2)c1**

bond	radicals formed	bond dissociation enthalpy (kJ/mol)
C-C	O=[C]Nc1cccc(C2CC2)c1 + [CH2]CO	375.3
C-C	[CH2]C(=O)Nc1cccc(C2CC2)c1 + [CH2]O	356.9
C-O	[CH2]CC(=O)Nc1cccc(C2CC2)c1 + [OH]	403.2
C-N	O=[C]CCO + [NH]c1cccc(C2CC2)c1	354.9
C-N	[NH]C(=O)CCO + [c]1cccc(C2CC2)c1	464.3
C-C	O=C(CCO)Nc1c[c]ccc1 + [CH]1CC1	471.7
C-H	O=C([CH]CO)Nc1cccc(C2CC2)c1 + [H]	400.0
C-H	O=C(C[CH]O)Nc1cccc(C2CC2)c1 + [H]	394.6
O-H	[O]CCC(=O)Nc1cccc(C2CC2)c1 + [H]	444.6
N-H	O=C(CCO)[N]c1cccc(C2CC2)c1 + [H]	402.2
C-H	O=C(CCO)Nc1[c]ccc(C2CC2)c1 + [H]	476.2
C-H	O=C(CCO)Nc1c[c]cc(C2CC2)c1 + [H]	470.8
C-H	O=C(CCO)Nc1cc[c]c(C2CC2)c1 + [H]	472.3
C-H	O=C(CCO)Nc1cccc([C]2CC2)c1 + [H]	409.0
C-H	O=C(CCO)Nc1cccc(C2[CH]C2)c1 + [H]	452.8
C-H	O=C(CCO)Nc1[c]c(C2CC2)ccc1 + [H]	471.5

**O=C(CCO)Nc1cccc(F)c1**

bond	radicals formed	bond dissociation enthalpy (kJ/mol)
C-C	O=[C]Nc1cccc(F)c1 + [CH2]CO	378.6
C-C	[CH2]C(=O)Nc1cccc(F)c1 + [CH2]O	357.1
C-O	[CH2]CC(=O)Nc1cccc(F)c1 + [OH]	403.1
C-N	O=[C]CCO + [NH]c1cccc(F)c1	357.0
C-N	[NH]C(=O)CCO + Fc1c[c]ccc1	465.0
C-F	O=C(CCO)Nc1c[c]ccc1 + [F]	529.5
C-H	O=C([CH]CO)Nc1cccc(F)c1 + [H]	400.6
C-H	O=C(C[CH]O)Nc1cccc(F)c1 + [H]	400.7
O-H	[O]CCC(=O)Nc1cccc(F)c1 + [H]	445.9
N-H	O=C(CCO)[N]c1cccc(F)c1 + [H]	407.6
C-H	O=C(CCO)Nc1[c]ccc(F)c1 + [H]	477.2
C-H	O=C(CCO)Nc1c[c]cc(F)c1 + [H]	474.0
C-H	O=C(CCO)Nc1cc[c]c(F)c1 + [H]	485.6
C-H	O=C(CCO)Nc1[c]c(F)ccc1 + [H]	483.9

**O=C(CCO)Nc1cccc([N+](=O)[O-])c1**

bond	radicals formed	bond dissociation enthalpy (kJ/mol)
C-C	O=[C]Nc1cccc([N+](=O)[O-])c1 + [CH2]CO	380.3
C-C	[CH2]C(=O)Nc1cccc([N+](=O)[O-])c1 + [CH2]O	356.6
C-O	[CH2]CC(=O)Nc1cccc([N+](=O)[O-])c1 + [OH]	402.4
C-N	O=[C]CCO + [NH]c1cccc([N+](=O)[O-])c1	360.5
C-N	[NH]C(=O)CCO + O=[N+]([O-])c1c[c]ccc1	466.8
C-H	O=C([CH]CO)Nc1cccc([N+](=O)[O-])c1 + [H]	401.1
C-H	O=C(C[CH]O)Nc1cccc([N+](=O)[O-])c1 + [H]	395.6
O-H	[O]CCC(=O)Nc1cccc([N+](=O)[O-])c1 + [H]	445.5
N-H	O=C(CCO)[N]c1cccc([N+](=O)[O-])c1 + [H]	414.2
C-H	O=C(CCO)Nc1[c]ccc([N+](=O)[O-])c1 + [H]	475.3
C-H	O=C(CCO)Nc1c[c]cc([N+](=O)[O-])c1 + [H]	473.8
C-H	O=C(CCO)Nc1cc[c]c([N+](=O)[O-])c1 + [H]	486.0
C-H	O=C(CCO)Nc1[c]c([N+](=O)[O-])ccc1 + [H]	485.5
C-N	O=C(CCO)Nc1c[c]ccc1 + O=[N+][O-]	307.1

**O=C(CCO)Nc1ccccc1**

bond	radicals formed	bond dissociation enthalpy (kJ/mol)
C-C	O=[C]Nc1ccccc1 + [CH2]CO	377.1
C-C	[CH2]C(=O)Nc1ccccc1 + [CH2]O	357.3
C-O	[CH2]CC(=O)Nc1ccccc1 + [OH]	406.0
C-N	O=[C]CCO + [NH]c1ccccc1	354.8
C-N	[NH]C(=O)CCO + [c]1ccccc1	463.9
C-H	O=C([CH]CO)Nc1ccccc1 + [H]	400.2
C-H	O=C(C[CH]O)Nc1ccccc1 + [H]	393.9
O-H	[O]CCC(=O)Nc1ccccc1 + [H]	446.5
N-H	O=C(CCO)[N]c1ccccc1 + [H]	403.7
C-H	O=C(CCO)Nc1[c]cccc1 + [H]	472.7
C-H	O=C(CCO)Nc1c[c]ccc1 + [H]	471.4
C-H	O=C(CCO)Nc1cc[c]cc1 + [H]	475.0

**O=C(CCc1ccccc1)Nc1cccc(Cl)c1**

bond	radicals formed	bond dissociation enthalpy (kJ/mol)
C-C	O=[C]Nc1cccc(Cl)c1 + [CH2]Cc1ccccc1	378.2
C-C	[CH2]C(=O)Nc1cccc(Cl)c1 + [CH2]c1ccccc1	317.6
C-C	[CH2]CC(=O)Nc1cccc(Cl)c1 + [c]1ccccc1	437.5
C-N	O=[C]CCc1ccccc1 + [NH]c1cccc(Cl)c1	358.5
C-N	[NH]C(=O)CCc1ccccc1 + Clc1c[c]ccc1	467.5
C-Cl	O=C(CCc1ccccc1)Nc1c[c]ccc1 + [Cl]	406.3
C-H	O=C([CH]Cc1ccccc1)Nc1cccc(Cl)c1 + [H]	397.9
C-H	O=C(C[CH]c1ccccc1)Nc1cccc(Cl)c1 + [H]	369.9
C-H	O=C(CCc1[c]cccc1)Nc1cccc(Cl)c1 + [H]	470.2
C-H	O=C(CCc1c[c]ccc1)Nc1cccc(Cl)c1 + [H]	471.3
C-H	O=C(CCc1cc[c]cc1)Nc1cccc(Cl)c1 + [H]	473.7
N-H	O=C(CCc1ccccc1)[N]c1cccc(Cl)c1 + [H]	405.0
C-H	O=C(CCc1ccccc1)Nc1[c]ccc(Cl)c1 + [H]	477.9
C-H	O=C(CCc1ccccc1)Nc1c[c]cc(Cl)c1 + [H]	471.9
C-H	O=C(CCc1ccccc1)Nc1cc[c]c(Cl)c1 + [H]	481.5
C-H	O=C(CCc1ccccc1)Nc1[c]c(Cl)ccc1 + [H]	482.8

**O=C(CCc1ccccc1)Nc1cccc(S)c1**

bond	radicals formed	bond dissociation enthalpy (kJ/mol)
C-C	O=[C]Nc1cccc(S)c1 + [CH2]Cc1ccccc1	376.5
C-C	[CH2]C(=O)Nc1cccc(S)c1 + [CH2]c1ccccc1	315.9
C-C	[CH2]CC(=O)Nc1cccc(S)c1 + [c]1ccccc1	438.6
C-N	O=[C]CCc1ccccc1 + [NH]c1cccc(S)c1	357.3
C-N	[NH]C(=O)CCc1ccccc1 + Sc1c[c]ccc1	467.4
C-S	O=C(CCc1ccccc1)Nc1c[c]ccc1 + [SH]	368.4
C-H	O=C([CH]Cc1ccccc1)Nc1cccc(S)c1 + [H]	399.5
C-H	O=C(C[CH]c1ccccc1)Nc1cccc(S)c1 + [H]	368.6
C-H	O=C(CCc1[c]cccc1)Nc1cccc(S)c1 + [H]	470.4
C-H	O=C(CCc1c[c]ccc1)Nc1cccc(S)c1 + [H]	471.2
C-H	O=C(CCc1cc[c]cc1)Nc1cccc(S)c1 + [H]	472.8
N-H	O=C(CCc1ccccc1)[N]c1cccc(S)c1 + [H]	396.2
C-H	O=C(CCc1ccccc1)Nc1[c]ccc(S)c1 + [H]	477.6
C-H	O=C(CCc1ccccc1)Nc1c[c]cc(S)c1 + [H]	471.0
C-H	O=C(CCc1ccccc1)Nc1cc[c]c(S)c1 + [H]	475.1
S-H	O=C(CCc1ccccc1)Nc1cccc([S])c1 + [H]	335.5
C-H	O=C(CCc1ccccc1)Nc1[c]c(S)ccc1 + [H]	473.6